Bond lengths and angles (computed, gas phase, atoms numbered as in the SMILES, hydrogens last)

**CC(=O)OC1=NOCC1**

bond: length (Å)
C1-C2: 1.494
C2=O3: 1.197
C2-O4: 1.370
O4-C5: 1.369
C5=N6: 1.271
N6-O7: 1.400
O7-C8: 1.447
C8-C9: 1.519
C9-C5: 1.496
C1-H10: 1.087
C1-H11: 1.083
C1-H12: 1.089
C8-H13: 1.085
C8-H14: 1.091
C9-H15: 1.091
C9-H16: 1.085

angle: value (degrees)
C1-C2-O3: 126.9
C1-C2-O4: 110.3
O3-C2-O4: 122.8
C2-O4-C5: 115.7
O4-C5-N6: 118.9
O4-C5-C9: 124.8
N6-C5-C9: 115.7
C5-N6-O7: 107.9
N6-O7-C8: 108.0
O7-C8-C9: 104.8
C8-C9-C5: 97.5

**CCC(=O)OC(=O)CC1CC1**

bond: length (Å)
C1-C2: 1.517
C2-C3: 1.500
C3=O4: 1.200
C3-O5: 1.361
O5-C6: 1.403
C6=O7: 1.190
C6-C8: 1.507
C8-C9: 1.508
C9-C10: 1.500
C10-C11: 1.504
C11-C9: 1.504
C1-H12: 1.088
C1-H13: 1.087
C1-H14: 1.088
C2-H15: 1.091
C2-H16: 1.091
C8-H17: 1.090
C8-H18: 1.088
C9-H19: 1.082
C10-H20: 1.078
C10-H21: 1.080
C11-H22: 1.079
C11-H23: 1.080

angle: value (degrees)
C1-C2-C3: 112.4
C2-C3-O4: 126.2
C2-C3-O5: 110.7
O4-C3-O5: 123.1
C3-O5-C6: 118.7
O5-C6-O7: 118.2
O5-C6-C8: 115.7
O7-C6-C8: 125.8
C6-C8-C9: 113.4
C8-C9-C10: 118.6
C8-C9-C11: 120.7
C10-C9-C11: 60.1
C9-C10-C11: 60.1
C10-C11-C9: 59.8

**N#CCCOC(=O)OC[C@H]1CO1**

bond: length (Å)
N1#C2: 1.156
C2-C3: 1.461
C3-C4: 1.524
C4-O5: 1.430
O5-C6: 1.336
C6=O7: 1.203
C6-O8: 1.329
O8-C9: 1.438
C9-C10: 1.499
C10-C11: 1.460
C11-O12: 1.434
O12-C10: 1.424
C3-H13: 1.089
C3-H14: 1.088
C4-H15: 1.085
C4-H16: 1.087
C9-H17: 1.087
C9-H18: 1.086
C10-H19: 1.084
C11-H20: 1.082
C11-H21: 1.081

angle: value (degrees)
N1-C2-C3: 178.0
C2-C3-C4: 110.2
C3-C4-O5: 110.1
C4-O5-C6: 114.6
O5-C6-O7: 125.6
O5-C6-O8: 107.7
O7-C6-O8: 126.7
C6-O8-C9: 115.2
O8-C9-C10: 110.4
C9-C10-C11: 120.7
C9-C10-O12: 113.9
C11-C10-O12: 59.6
C10-C11-O12: 58.9
C11-O12-C10: 61.5

**FC(F)(F)OCOCOCc1cccs1**

bond: length (Å)
F1-C2: 1.338
C2-F3: 1.323
C2-F4: 1.335
C2-O5: 1.340
O5-C6: 1.436
C6-O7: 1.382
O7-C8: 1.417
C8-O9: 1.384
O9-C10: 1.430
C10-C11: 1.485
C11:C12: 1.367
C12:C13: 1.421
C13:C14: 1.366
C14:S15: 1.710
S15:C11: 1.718
C6-H16: 1.088
C6-H17: 1.087
C8-H18: 1.092
C8-H19: 1.091
C10-H20: 1.090
C10-H21: 1.095
C12-H22: 1.080
C13-H23: 1.079
C14-H24: 1.077

angle: value (degrees)
F1-C2-F3: 108.2
F1-C2-F4: 106.6
F1-C2-O5: 112.5
F3-C2-F4: 108.3
F3-C2-O5: 108.1
F4-C2-O5: 113.0
C2-O5-C6: 115.6
O5-C6-O7: 112.4
C6-O7-C8: 114.2
O7-C8-O9: 113.6
C8-O9-C10: 112.8
O9-C10-C11: 109.1
C10-C11-C12: 127.3
C10-C11-S15: 121.7

**O=[N+]([O-])CO[SiH2][C@H]1CO1**

bond: length (Å)
O1=N2: 1.221
N2-O3: 1.215
N2-C4: 1.521
C4-O5: 1.363
O5-Si6: 1.658
Si6-C7: 1.863
C7-C8: 1.472
C8-O9: 1.419
O9-C7: 1.464
C4-H10: 1.085
C4-H11: 1.091
Si6-H12: 1.468
Si6-H13: 1.473
C7-H14: 1.084
C8-H15: 1.083
C8-H16: 1.082

angle: value (degrees)
O1-N2-O3: 126.2
O1-N2-C4: 117.4
O3-N2-C4: 116.3
N2-C4-O5: 111.4
C4-O5-Si6: 126.2
O5-Si6-C7: 110.0
Si6-C7-C8: 120.2
Si6-C7-O9: 111.3
C8-C7-O9: 57.8
C7-C8-O9: 60.8
C8-O9-C7: 61.4

**C[C@H]1C[C@]1([N+](=O)[O-])C(F)(F)S(=O)(=O)NC[C@]12CCNC[C@H]1CC2**

bond: length (Å)
C1-C2: 1.503
C2-C3: 1.495
C3-C4: 1.505
C4-N5: 1.472
N5=O6: 1.222
N5-O7: 1.219
C4-C8: 1.511
C8-F9: 1.360
C8-F10: 1.341
C8-S11: 1.859
S11=O12: 1.430
S11=O13: 1.420
S11-N14: 1.596
N14-C15: 1.459
C15-C16: 1.518
C16-C17: 1.529
C17-C18: 1.541
C18-N19: 1.470
N19-C20: 1.464
C20-C21: 1.523
C21-C22: 1.544
C22-C23: 1.546
C4-C2: 1.511
C21-C16: 1.559
C23-C16: 1.549
C1-H24: 1.089
C1-H25: 1.087
C1-H26: 1.089
C2-H27: 1.081
C3-H28: 1.079
C3-H29: 1.078
N14-H30: 1.028
C15-H31: 1.091
C15-H32: 1.093
C17-H33: 1.091
C17-H34: 1.092
C18-H35: 1.089
C18-H36: 1.096
N19-H37: 1.011
C20-H38: 1.099
C20-H39: 1.089
C21-H40: 1.091
C22-H41: 1.087
C22-H42: 1.090
C23-H43: 1.090
C23-H44: 1.089

angle: value (degrees)
C1-C2-C3: 122.9
C1-C2-C4: 121.3
C3-C2-C4: 60.1
C2-C3-C4: 60.5
C3-C4-N5: 117.0
C3-C4-C8: 120.0
C3-C4-C2: 59.4
N5-C4-C8: 113.9
N5-C4-C2: 116.8
C8-C4-C2: 119.3
C4-N5-O6: 118.5
C4-N5-O7: 116.0
O6-N5-O7: 125.4
C4-C8-F9: 106.5